## Computed conformers of O=CCOC(=O)[C@@H]1CCSC1 (isolated molecules, atoms numbered as in the SMILES, hydrogens last, ±0.4 kJ/mol)

conformer: shape, energy above the lowest (kJ/mol)
1: O1-C2-C3-O4 -1°; C2-C3-O4-C5 -74°; C3-O4-C5-O6 -5°; O4-C5-C7-C8 171°, 0.0
2: O1-C2-C3-O4 -1°; C2-C3-O4-C5 -73°; C3-O4-C5-O6 -9°; O4-C5-C7-C8 -90°, 0.6
3: O1-C2-C3-O4 -1°; C2-C3-O4-C5 -74°; C3-O4-C5-O6 -8°; O4-C5-C7-C8 -71°, 0.8
4: O1-C2-C3-O4 0°; C2-C3-O4-C5 73°; C3-O4-C5-O6 9°; O4-C5-C7-C8 -162°, 1.0
5: O1-C2-C3-O4 -1°; C2-C3-O4-C5 -73°; C3-O4-C5-O6 -6°; O4-C5-C7-C8 -168°, 2.8